# Bonds broken and formed, computed (isolated molecules, 298.15 K, bond dissociation enthalpies in kJ/mol, ±2 kJ/mol)

O=CCC(O)CCc1ccccc1 + chloromethane (CCl) -> CC(O)CCc1ccccc1 + O=CCCl: ΔH 16.8 kJ/mol
  broken: C-C in O=CCC(O)CCc1ccccc1 343.2, C-Cl in chloromethane (CCl) 349.7
  formed: C-C in CC(O)CCc1ccccc1 363.8, C-Cl in O=CCCl 312.3

O=CCC([SiH3])Cc1ccncc1 + hydrogen fluoride (F) -> O=CCF + [SiH3]CCc1ccncc1: ΔH 62.8 kJ/mol
  broken: C-C in O=CCC([SiH3])Cc1ccncc1 330.9, F-H in hydrogen fluoride (F) 570.3
  formed: C-F in O=CCF 428.0, C-H in [SiH3]CCc1ccncc1 410.4

O=CCCCC1CCC1 + hydrogen ([H][H]) -> CCCC1CCC1 + formaldehyde (C=O): ΔH -6.3 kJ/mol
  broken: C-C in O=CCCCC1CCC1 350.8, H-H in hydrogen ([H][H]) 435.4
  formed: C-H in CCCC1CCC1 424.0, C-H in formaldehyde (C=O) 368.5

O=CCCCCC(=O)O + hydrogen peroxide (OO) -> formic acid (O=CO) + O=C(O)CCCCO: ΔH -298.2 kJ/mol
  broken: C-C in O=CCCCCC(=O)O 350.8, O-O in hydrogen peroxide (OO) 209.5
  formed: C-O in formic acid (O=CO) 456.8, C-O in O=C(O)CCCCO 401.7

O=CCCCCCl + hydrogen peroxide (OO) -> formic acid (O=CO) + OCCCCCl: ΔH -290.9 kJ/mol
  broken: C-C in O=CCCCCCl 351.1, O-O in hydrogen peroxide (OO) 209.5
  formed: C-O in formic acid (O=CO) 456.8, C-O in OCCCCCl 394.7